Calculated reaction energies (isolated molecules, 298.15 K, from a machine-learned potential, ±0.7 kcal/mol):

reaction: reaction enthalpy (kcal/mol)
CCC(COC)(OC)OC + NC=O ⇌ COCC(CC(N)=O)(OC)OC + C: -9.8
COCC(CC(=O)O)(OC)OC + N ⇌ COCC(CC(N)=O)(OC)OC + O: -2.4
CC(N)=O + COCC(C)(OC)OC ⇌ COCC(CC(N)=O)(OC)OC + C: -2.9
COC(Cl)C(CC(N)=O)(OC)OC + Cl ⇌ COCC(CC(N)=O)(OC)OC + ClCl: 31.5
COC + COC(C)(CCF)OC ⇌ COCC(CCF)(OC)OC + C: -4.2
CCOC + COC(CCF)OC ⇌ COCC(CCF)(OC)OC + C: -4.4
COC(Cl)C(CCF)(OC)OC + Cl ⇌ COCC(CCF)(OC)OC + ClCl: 31.4
COCC(OC)(OC)C(Cl)CF + Cl ⇌ COCC(CCF)(OC)OC + ClCl: 26.5
COC + COC(C)(CO)OC ⇌ COCC(CO)(OC)OC + C: -2.5
COCC(C=O)(OC)OC + [H][H] ⇌ COCC(CO)(OC)OC: -20.1
CO + COCC(C)(OC)OC ⇌ COCC(CO)(OC)OC + C: -4.4
COC(Cl)C(CO)(OC)OC + Cl ⇌ COCC(CO)(OC)OC + ClCl: 30.6